Conformers of C=CCC1=C[C@H]1COC (calculated, isolated molecules, atoms numbered as in the SMILES, hydrogens last, ±0.1 kcal/mol)

conformer,shape,relative energy (kcal/mol)
1,C1-C2-C3-C4 125°; C2-C3-C4-C5 -121°; C5-C6-C7-O8 144°; C6-C7-O8-C9 178°,0.00
2,C1-C2-C3-C4 -121°; C2-C3-C4-C5 1°; C5-C6-C7-O8 142°; C6-C7-O8-C9 176°,0.50
3,C1-C2-C3-C4 123°; C2-C3-C4-C5 -3°; C5-C6-C7-O8 142°; C6-C7-O8-C9 176°,0.53
4,C1-C2-C3-C4 -124°; C2-C3-C4-C5 131°; C5-C6-C7-O8 137°; C6-C7-O8-C9 176°,0.54
5,C1-C2-C3-C4 -9°; C2-C3-C4-C5 113°; C5-C6-C7-O8 143°; C6-C7-O8-C9 176°,0.94